## Bonds broken and formed (computed, gas phase, 298.15 K, bond dissociation enthalpies in kcal/mol, from a machine-learned potential, ±0.5 kcal/mol)

CC(C#N)[N+](=O)[O-] + ClCl -> Cl + CC(Cl)(C#N)[N+](=O)[O-]; broken H-C in CC(C#N)[N+](=O)[O-] 89.4, Cl-Cl in ClCl 57.8; formed H-Cl in Cl 103.0, C-Cl in CC(Cl)(C#N)[N+](=O)[O-] 65.4; ΔH 147.2 - 168.4 = -21.2 kcal/mol

CC(C#N)c1ccc(C#N)cc1 + OO -> CO + N#Cc1ccc(C(O)C#N)cc1; broken C-C in CC(C#N)c1ccc(C#N)cc1 71.8, O-O in OO 50.1; formed C-O in CO 91.8, C-O in N#Cc1ccc(C(O)C#N)cc1 73.0; ΔH 121.9 - 164.8 = -42.9 kcal/mol